Computed reaction thermochemistry (gas phase, 298.15 K, ±2 kJ/mol):

reaction: reaction enthalpy (kJ/mol)
ClC1CCN(Cl)C1 → ClN1C=CCC1 + hydrogen chloride (Cl): 50.1
COC(=O)CCC=O + water (O) → COC(=O)CCC(O)O: -35.1